## Bonds broken and formed, computed (isolated molecules, 298.15 K, bond dissociation enthalpies in kJ/mol, machine-learned potential, ±1.9 kJ/mol)

CC(=O)CCC(N)=O + hydrogen fluoride (F) → NF + CC(=O)CCC=O
Broken: N-C in CC(=O)CCC(N)=O 417.8, F-H in hydrogen fluoride (F) 570.3
Formed: N-F in NF 291.8, C-H in CC(=O)CCC=O 377.7
ΔH = 988.1 - 669.5 = 318.6 kJ/mol

CN(C)CCO + hydrogen peroxide (OO) → CN(C)C(O)CO + water (O)
Broken: C-H in CN(C)CCO 387.1, O-O in hydrogen peroxide (OO) 209.5
Formed: C-O in CN(C)C(O)CO 385.1, H-O in water (O) 496.4
ΔH = 596.6 - 881.5 = -284.9 kJ/mol

NCCC(N)CO + methane (C) → COCC(N)CCN + hydrogen ([H][H])
Broken: O-H in NCCC(N)CO 444.6, C-H in methane (C) 438.0
Formed: O-C in COCC(N)CCN 349.1, H-H in hydrogen ([H][H]) 435.4
ΔH = 882.6 - 784.5 = 98.1 kJ/mol

CCCC[N+](=O)[O-] + ammonia (N) → CCCN + nitromethane (C[N+](=O)[O-])
Broken: C-C in CCCC[N+](=O)[O-] 380.8, N-H in ammonia (N) 448.6
Formed: C-N in CCCN 357.3, C-H in nitromethane (C[N+](=O)[O-]) 422.7
ΔH = 829.4 - 780.0 = 49.4 kJ/mol

ClCC1CS1 + chlorine (ClCl) → ClC1CS1 + dichloromethane (ClCCl)
Broken: C-C in ClCC1CS1 382.0, Cl-Cl in chlorine (ClCl) 242.0
Formed: C-Cl in ClC1CS1 348.5, C-Cl in dichloromethane (ClCCl) 329.8
ΔH = 624.0 - 678.3 = -54.3 kJ/mol

C=CNCC1CCSC1 + methane (C) → C=CNC + CC1CCSC1
Broken: N-C in C=CNCC1CCSC1 302.0, C-H in methane (C) 438.0
Formed: N-C in C=CNC 297.7, C-H in CC1CCSC1 425.3
ΔH = 740.0 - 723.0 = 17.0 kJ/mol